# Computed bonds broken and formed (gas phase, 298.15 K, bond dissociation enthalpies in kJ/mol, machine-learned potential, ±2 kJ/mol)

C=Cc1cnsc1 + methane, C -> Cc1cnsc1 + ethylene, C=C: ΔH 29 kJ/mol
  broken: C-C in C=Cc1cnsc1 500, C-H in methane, C 438
  formed: C-C in Cc1cnsc1 447, C-H in ethylene, C=C 462

C=Cc1csnn1 + chloromethane, CCl -> propene, C=CC + Clc1csnn1: ΔH 27 kJ/mol
  broken: C-C in C=Cc1csnn1 507, C-Cl in chloromethane, CCl 350
  formed: C-C in propene, C=CC 423, C-Cl in Clc1csnn1 407

C=Cc1n[nH]c(C)n1 + hydrogen, [H][H] -> Cc1ncn[nH]1 + ethylene, C=C: ΔH -2 kJ/mol
  broken: C-C in C=Cc1n[nH]c(C)n1 521, H-H in hydrogen, [H][H] 435
  formed: C-H in Cc1ncn[nH]1 496, C-H in ethylene, C=C 462

C=Cc1nc(Br)no1 + methane, C -> Cc1nc(Br)no1 + ethylene, C=C: ΔH 21 kJ/mol
  broken: C-C in C=Cc1nc(Br)no1 528, C-H in methane, C 438
  formed: C-C in Cc1nc(Br)no1 483, C-H in ethylene, C=C 462